Calculated vibrations (gas phase, harmonic):

**N[C@@H](C=O)CS, C3H7NOS**

Vibrational wavenumbers, cm⁻¹: 108, 128, 201, 274, 291, 332, 394, 500, 630, 711, 780, 829, 864, 959, 1005, 1076, 1131, 1195, 1247, 1294, 1339, 1383, 1416, 1459, 1670, 1777, 2713, 2966, 3010, 3075, 3135, 3493, 3592
Zero-point energy: 64.3 kcal/mol
Entropy at 298.15 K (vibrations below 60 cm^-1 counted as 60): 349.4 J/(mol K)
Rotational constants (GHz): 3.563, 2.368, 1.715

**BrC1(Cc2cncc(NCc3cccnc3)c2)CCCC1, C17H20BrN3**

Vibrational wavenumbers, cm⁻¹: 18, 32, 50, 58, 66, 72, 111, 139, 154, 163, 193, 215, 243, 264, 283, 313, 319, 341, 379, 402, 420, 451, 460, 501, 513, 559, 580, 594, 630, 648, 655, 678, 723, 726, 748, 772, 797, 821, 823, 872, 880, 902, 907, 929, 938, 943, 953, 969, 985, 995, 1006, 1034, 1040, 1044, 1049, 1060, 1061, 1107, 1113, 1139, 1141, 1183, 1198, 1203, 1221, 1224, 1235, 1241, 1252, 1261, 1268, 1280, 1298, 1316, 1323, 1332, 1341, 1354, 1356, 1366, 1373, 1392, 1452, 1458, 1475, 1477, 1486, 1491, 1496, 1504, 1515, 1519, 1537, 1622, 1627, 1639, 1648, 3013, 3018, 3026, 3033, 3067, 3076, 3086, 3086, 3104, 3114, 3125, 3131, 3137, 3143, 3176, 3176, 3182, 3192, 3210, 3622
Zero-point energy: 215.4 kcal/mol
Entropy at 298.15 K (vibrations below 60 cm^-1 counted as 60): 592.2 J/(mol K)
Rotational constants (GHz): 0.331, 0.235, 0.168